Calculated conformers (isolated molecules, atoms numbered as in the SMILES, hydrogens last, ±0.4 kJ/mol)

CN(C)C[C@@H]1[C@@H](C(=O)OC2CCCCCC2)CCC[C@H]1N(C)C

| conformer | shape | energy above the lowest (kJ/mol) |
| --- | --- | --- |
| 1 | C1-N2-C4-C5 -62°; N2-C4-C5-C6 -53°; C5-C6-C7-O8 131°; C6-C7-O9-C10 -180°; C7-O9-C10-C11 80°; C4 on C5 axial; C7 on C6 axial; N21 on C20 axial | 0.0 |
| 2 | C1-N2-C4-C5 -77°; N2-C4-C5-C6 -58°; C5-C6-C7-O8 54°; C6-C7-O9-C10 -176°; C7-O9-C10-C11 150°; C4 on C5 equatorial; C7 on C6 equatorial; N21 on C20 equatorial | 4.1 |
| 3 | C1-N2-C4-C5 -118°; N2-C4-C5-C6 65°; C5-C6-C7-O8 50°; C6-C7-O9-C10 -177°; C7-O9-C10-C11 87°; C4 on C5 equatorial; C7 on C6 equatorial; N21 on C20 equatorial | 12.4 |
| 4 | C1-N2-C4-C5 78°; N2-C4-C5-C6 -161°; C5-C6-C7-O8 61°; C6-C7-O9-C10 177°; C7-O9-C10-C11 155° | 16.5 |
| 5 | C1-N2-C4-C5 -81°; N2-C4-C5-C6 -59°; C5-C6-C7-O8 -141°; C6-C7-O9-C10 174°; C7-O9-C10-C11 157° | 17.8 |

CN(C)C[C@@H]1[C@H](C(=O)OC2CCCCCC2)CCC[C@@H]1N(C)C

| conformer | shape | energy above the lowest (kJ/mol) |
| --- | --- | --- |
| 1 | C1-N2-C4-C5 76°; N2-C4-C5-C6 -128°; C5-C6-C7-O8 73°; C6-C7-O9-C10 176°; C7-O9-C10-C11 -152°; C4 on C5 axial; C7 on C6 equatorial; N21 on C20 equatorial | 0.0 |
| 2 | C1-N2-C4-C5 78°; N2-C4-C5-C6 -135°; C5-C6-C7-O8 -101°; C6-C7-O9-C10 173°; C7-O9-C10-C11 -153°; C4 on C5 axial; C7 on C6 equatorial; N21 on C20 equatorial | 1.7 |
| 3 | C1-N2-C4-C5 -170°; N2-C4-C5-C6 -171°; C5-C6-C7-O8 -116°; C6-C7-O9-C10 180°; C7-O9-C10-C11 -160°; C4 on C5 equatorial; C7 on C6 axial; N21 on C20 axial | 4.1 |
| 4 | C1-N2-C4-C5 -123°; N2-C4-C5-C6 69°; C5-C6-C7-O8 60°; C6-C7-O9-C10 180°; C7-O9-C10-C11 -82°; C4 on C5 axial; C7 on C6 equatorial; N21 on C20 equatorial | 9.5 |
| 5 | C1-N2-C4-C5 -77°; N2-C4-C5-C6 -56°; C5-C6-C7-O8 54°; C6-C7-O9-C10 -178°; C7-O9-C10-C11 63°; C4 on C5 axial; C7 on C6 equatorial; N21 on C20 equatorial | 13.4 |

CN(C)C[C@H]1[C@@H](C(=O)OC2CCCCCC2)CCC[C@@H]1N(C)C

| conformer | shape | energy above the lowest (kJ/mol) |
| --- | --- | --- |
| 1 | C1-N2-C4-C5 -167°; N2-C4-C5-C6 39°; C5-C6-C7-O8 27°; C6-C7-O9-C10 -177°; C7-O9-C10-C11 -153°; C4 on C5 equatorial; C7 on C6 axial; N21 on C20 equatorial | 0.0 |
| 2 | C1-N2-C4-C5 152°; N2-C4-C5-C6 -53°; C5-C6-C7-O8 54°; C6-C7-O9-C10 -177°; C7-O9-C10-C11 154°; C4 on C5 equatorial; C7 on C6 axial; N21 on C20 equatorial | 20.4 |
| 3 | C1-N2-C4-C5 174°; N2-C4-C5-C6 -174°; C5-C6-C7-O8 -44°; C6-C7-O9-C10 177°; C7-O9-C10-C11 -81°; C4 on C5 axial; C7 on C6 equatorial; N21 on C20 axial | 20.8 |
| 4 | C1-N2-C4-C5 148°; N2-C4-C5-C6 -54°; C5-C6-C7-O8 60°; C6-C7-O9-C10 179°; C7-O9-C10-C11 81°; C4 on C5 equatorial; C7 on C6 axial; N21 on C20 equatorial | 21.0 |
| 5 | C1-N2-C4-C5 162°; N2-C4-C5-C6 125°; C5-C6-C7-O8 22°; C6-C7-O9-C10 -177°; C7-O9-C10-C11 77°; C4 on C5 equatorial; C7 on C6 axial; N21 on C20 equatorial | 24.6 |

NC(=O)c1cc(OCCl)ccc1N(/C=N/O)C(=O)n1nnc(Br)n1

| conformer | shape | energy above the lowest (kJ/mol) |
| --- | --- | --- |
| 1 | H25-N1-C2-O3 158°; N1-C2-C4-C5 -33°; C5-C6-O7-C8 173°; C6-O7-C8-Cl9 77°; C11-C12-N13-C14 -77° | 0.0 |
| 2 | H25-N1-C2-O3 -160°; N1-C2-C4-C5 32°; C5-C6-O7-C8 -175°; C6-O7-C8-Cl9 -77°; C11-C12-N13-C14 74° | 1.2 |
| 3 | H25-N1-C2-O3 12°; N1-C2-C4-C5 -43°; C5-C6-O7-C8 177°; C6-O7-C8-Cl9 76°; C11-C12-N13-C14 -41° | 9.3 |
| 4 | H25-N1-C2-O3 -9°; N1-C2-C4-C5 36°; C5-C6-O7-C8 173°; C6-O7-C8-Cl9 78°; C11-C12-N13-C14 -114° | 9.5 |
| 5 | H25-N1-C2-O3 -161°; N1-C2-C4-C5 33°; C5-C6-O7-C8 175°; C6-O7-C8-Cl9 77°; C11-C12-N13-C14 -50° | 16.0 |

CS(=O)(=O)[C@@H](Cc1ccc(Cl)cc1)N=O

| conformer | shape | energy above the lowest (kJ/mol) |
| --- | --- | --- |
| 1 | C1-S2-C5-C6 -61°; S2-C5-C6-C7 -167°; C5-C6-C7-C8 83°; S2-C5-N14-O15 122° | 0.0 |
| 2 | C1-S2-C5-C6 -174°; S2-C5-C6-C7 -171°; C5-C6-C7-C8 87°; S2-C5-N14-O15 113° | 0.1 |
| 3 | C1-S2-C5-C6 -79°; S2-C5-C6-C7 58°; C5-C6-C7-C8 76°; S2-C5-N14-O15 123° | 1.3 |
| 4 | C1-S2-C5-C6 88°; S2-C5-C6-C7 -67°; C5-C6-C7-C8 106°; S2-C5-N14-O15 121° | 5.2 |
| 5 | C1-S2-C5-C6 -158°; S2-C5-C6-C7 -68°; C5-C6-C7-C8 97°; S2-C5-N14-O15 137° | 5.3 |

C=C(C)[C@@H](Br)CC(C)(C)C

| conformer | shape | energy above the lowest (kJ/mol) |
| --- | --- | --- |
| 1 | C1-C2-C4-Br5 110°; C2-C4-C6-C7 70°; C4-C6-C7-C8 -75° | 0.0 |
| 2 | C1-C2-C4-Br5 112°; C2-C4-C6-C7 149°; C4-C6-C7-C8 177° | 4.0 |
| 3 | C1-C2-C4-Br5 -99°; C2-C4-C6-C7 85°; C4-C6-C7-C8 68° | 8.3 |
| 4 | C1-C2-C4-Br5 -16°; C2-C4-C6-C7 -52°; C4-C6-C7-C8 74° | 20.4 |